Computed electron affinities of radicals (gas phase, 298.15 K, ±0.02 eV)

radical: anion; electron affinity (eV)
COC(C)=NC[CH]C#N: COC(C)=NC[CH-]C#N; 1.651
COC(C)=NC[CH]C(=O)O: COC(C)=NC[CH-]C(=O)O; 1.985
COC(C)=NCCC([O])=O: COC(C)=NCCC(=O)[O-]; 3.503
COC(C)=NCC[NH]: COC(C)=NCC[NH-]; 0.821
COC(C)=NC[NH]: COC(C)=NC[NH-]; 1.069
COC(C)=NC[O]: COC(C)=NC[O-]; 2.191
[CH2]C(=O)OCN=C(C)OC: [CH2-]C(=O)OCN=C(C)OC; 1.936